Computed conformers (isolated molecules, atoms numbered as in the SMILES, hydrogens last, ±0.004 eV)

**NS(=O)(=O)[C@H]1CSC[C@@H]2CC[C@H]21**

{"conformer": "1", "shape": "H13-N1-S2-O3 -6°; N1-S2-C5-C6 57°", "relative_energy_ev": 0.000}
{"conformer": "2", "shape": "H13-N1-S2-O3 -133°; N1-S2-C5-C6 174°", "relative_energy_ev": 0.011}
{"conformer": "3", "shape": "H13-N1-S2-O3 168°; N1-S2-C5-C6 -67°; S2 on C5 axial; C10 on C9 equatorial; C11 on C12 equatorial", "relative_energy_ev": 0.026}
{"conformer": "4", "shape": "H13-N1-S2-O3 131°; N1-S2-C5-C6 50°; S2 on C5 axial; C10 on C9 equatorial; C11 on C12 equatorial", "relative_energy_ev": 0.044}
{"conformer": "5", "shape": "H13-N1-S2-O3 3°; N1-S2-C5-C6 -63°", "relative_energy_ev": 0.052}

**NS(=O)(=O)[C@H]1CSC[C@@H]2CCO[C@@H]21**

{"conformer": "1", "shape": "H14-N1-S2-O3 37°; N1-S2-C5-C6 170°; S2 on C5 equatorial; C10 on C9 axial; O12 on C13 equatorial; hydrogen bond N1-H···O12 2.17 Å", "relative_energy_ev": 0.000}
{"conformer": "2", "shape": "H14-N1-S2-O3 170°; N1-S2-C5-C6 171°; hydrogen bond N1-H···O12 2.17 Å", "relative_energy_ev": 0.053}
{"conformer": "3", "shape": "H14-N1-S2-O3 39°; N1-S2-C5-C6 172°; hydrogen bond N1-H···O12 2.22 Å", "relative_energy_ev": 0.100}
{"conformer": "4", "shape": "H14-N1-S2-O3 -170°; N1-S2-C5-C6 164°", "relative_energy_ev": 0.116}
{"conformer": "5", "shape": "H14-N1-S2-O3 4°; N1-S2-C5-C6 52°; S2 on C5 equatorial; C10 on C9 axial; O12 on C13 equatorial", "relative_energy_ev": 0.175}

**NS(=O)(=O)[C@H]1CSCCO[C@@H]1OC(F)(F)F**

{"conformer": "1", "shape": "H17-N1-S2-O3 -8°; N1-S2-C5-C6 168°; O10-C11-O12-C13 90°; C11-O12-C13-F14 -56°", "relative_energy_ev": 0.000}
{"conformer": "2", "shape": "H17-N1-S2-O3 125°; N1-S2-C5-C6 -59°; O10-C11-O12-C13 76°; C11-O12-C13-F14 170°", "relative_energy_ev": 0.026}
{"conformer": "3", "shape": "H17-N1-S2-O3 -15°; N1-S2-C5-C6 159°; O10-C11-O12-C13 92°; C11-O12-C13-F14 -167°", "relative_energy_ev": 0.028}
{"conformer": "4", "shape": "H17-N1-S2-O3 -5°; N1-S2-C5-C6 67°; O10-C11-O12-C13 73°; C11-O12-C13-F14 169°", "relative_energy_ev": 0.031}
{"conformer": "5", "shape": "H17-N1-S2-O3 -7°; N1-S2-C5-C6 -84°; O10-C11-O12-C13 93°; C11-O12-C13-F14 -173°", "relative_energy_ev": 0.051}

**NS(=O)(=O)[C@H]1Cc2ccccc2[C@H](F)C1**

{"conformer": "1", "shape": "H16-N1-S2-O3 2°; N1-S2-C5-C6 175°", "relative_energy_ev": 0.000}
{"conformer": "2", "shape": "H16-N1-S2-O3 -6°; N1-S2-C5-C6 61°", "relative_energy_ev": 0.010}
{"conformer": "3", "shape": "H16-N1-S2-O3 125°; N1-S2-C5-C6 64°", "relative_energy_ev": 0.118}
{"conformer": "4", "shape": "H16-N1-S2-O3 -8°; N1-S2-C5-C6 -65°", "relative_energy_ev": 0.126}
{"conformer": "5", "shape": "H16-N1-S2-O3 5°; N1-S2-C5-C6 174°", "relative_energy_ev": 0.129}

**NS(=O)(=O)[C@H]1Cc2ccccc2[C@@H](F)C1**

{"conformer": "1", "shape": "H16-N1-S2-O3 -1°; N1-S2-C5-C6 -65°", "relative_energy_ev": 0.000}
{"conformer": "2", "shape": "H16-N1-S2-O3 -129°; N1-S2-C5-C6 175°", "relative_energy_ev": 0.006}
{"conformer": "3", "shape": "H16-N1-S2-O3 -176°; N1-S2-C5-C6 -57°", "relative_energy_ev": 0.017}
{"conformer": "4", "shape": "H16-N1-S2-O3 1°; N1-S2-C5-C6 -63°", "relative_energy_ev": 0.078}
{"conformer": "5", "shape": "H16-N1-S2-O3 -20°; N1-S2-C5-C6 -161°", "relative_energy_ev": 0.121}

**NS(=O)(=O)[C@H]1Cc2nc(/C=N/O)c(COc3cnon3)nc2C1**

{"conformer": "1", "shape": "H24-N1-S2-O3 4°; N1-S2-C5-C6 -60°; N8-C9-C10-N11 -167°; C10-N11-O12-H30 -179°; C9-C13-C14-O15 159°", "relative_energy_ev": 0.000}
{"conformer": "2", "shape": "H24-N1-S2-O3 -130°; N1-S2-C5-C6 -62°; N8-C9-C10-N11 -171°; C10-N11-O12-H30 -180°; C9-C13-C14-O15 173°", "relative_energy_ev": 0.049}
{"conformer": "3", "shape": "H24-N1-S2-O3 -128°; N1-S2-C5-C6 179°; N8-C9-C10-N11 -173°; C10-N11-O12-H30 180°; C9-C13-C14-O15 175°", "relative_energy_ev": 0.050}
{"conformer": "4", "shape": "H24-N1-S2-O3 128°; N1-S2-C5-C6 62°; N8-C9-C10-N11 -178°; C10-N11-O12-H30 180°; C9-C13-C14-O15 -72°", "relative_energy_ev": 0.053}
{"conformer": "5", "shape": "H24-N1-S2-O3 1°; N1-S2-C5-C6 61°; N8-C9-C10-N11 -169°; C10-N11-O12-H30 -180°; C9-C13-C14-O15 171°", "relative_energy_ev": 0.054}